## Bond dissociation enthalpies of OCC1CCCCC1Cc1ccccc1, computed (isolated molecules, 298.15 K, machine-learned potential, ±3 kJ/mol)

bond	radicals formed	bond dissociation enthalpy (kJ/mol)
C-C	OCC1[CH]CCCC1 + [CH2]c1ccccc1	321
C-C	[CH2]O + [CH]1CCCCC1Cc1ccccc1	357
C-H	OCC1CCCCC1[CH]c1ccccc1 + [H]	365
C-O	[OH] + [CH2]C1CCCCC1Cc1ccccc1	393
C-H	O[CH]C1CCCCC1Cc1ccccc1 + [H]	401
C-H	OCC1CCCC[C]1Cc1ccccc1 + [H]	408
C-H	OC[C]1CCCCC1Cc1ccccc1 + [H]	412
C-H	OCC1C[CH]CCC1Cc1ccccc1 + [H]	414
C-H	OCC1[CH]CCCC1Cc1ccccc1 + [H]	416
C-H	OCC1CC[CH]CC1Cc1ccccc1 + [H]	418
C-H	OCC1CCC[CH]C1Cc1ccccc1 + [H]	421
C-C	[CH2]C1CCCCC1CO + [c]1ccccc1	430
O-H	[O]CC1CCCCC1Cc1ccccc1 + [H]	439
C-H	OCC1CCCCC1Cc1[c]cccc1 + [H]	471
C-H	OCC1CCCCC1Cc1c[c]ccc1 + [H]	471
C-H	OCC1CCCCC1Cc1cc[c]cc1 + [H]	473